# Computed bonds broken and formed (isolated molecules, 298.15 K, bond dissociation enthalpies in kcal/mol, ±0.5 kcal/mol)

O=CC=CC(O)CO + Cl → OCC(O)C=CCl + C=O; broken C-C in O=CC=CC(O)CO 97.2, Cl-H in Cl 103.0; formed C-Cl in OCC(O)C=CCl 94.6, C-H in C=O 88.1; ΔH 200.2 - 182.7 = 17.5 kcal/mol